Torsional energies, calculated (isolated molecules, the rest relaxed at each angle, atoms numbered as in the SMILES, hydrogens last, from a machine-learned potential, ±0.4 kJ/mol):

**C=CCC(Cl)Cl**

| C2-C3-C4-Cl5 angle (degrees) | energy (kJ/mol) |
| --- | --- |
| 0 | 25.2 |
| 30 | 12.4 |
| 60 | 0.0 |
| 90 | 8.4 |
| 120 | 17.9 |
| 150 | 7.4 |
| 180 | 2.6 |
| 210 | 7.4 |
| 240 | 17.9 |
| 270 | 8.4 |
| 300 | 0.0 |
| 330 | 12.4 |

**CC(=O)OC(Cl)Cl**

| C2-O4-C5-Cl6 angle (degrees) | energy (kJ/mol) |
| --- | --- |
| 0 | 42.3 |
| 30 | 25.5 |
| 60 | 7.4 |
| 90 | 0.0 |
| 120 | 0.7 |
| 150 | 0.0 |
| 180 | 7.6 |
| 210 | 0.0 |
| 240 | 0.7 |
| 270 | 0.0 |
| 300 | 7.4 |
| 330 | 25.5 |

**C#C[C@@H]1CC[C@@H]1c1ccc(N)cc1**

| C5-C6-C7-C8 angle (degrees) | energy (kJ/mol) |
| --- | --- |
| 0 | 1.6 |
| 30 | 1.6 |
| 60 | 7.2 |
| 90 | 10.9 |
| 120 | 3.3 |
| 150 | 0.0 |
| 180 | 1.4 |
| 210 | 1.6 |
| 240 | 7.6 |
| 270 | 11.2 |
| 300 | 4.0 |
| 330 | 0.2 |

**C[SiH2][Si](C)(C)C**

| C1-Si2-Si3-C4 angle (degrees) | energy (kJ/mol) |
| --- | --- |
| 0 | 3.5 |
| 30 | 1.6 |
| 60 | 0.0 |
| 90 | 1.7 |
| 120 | 3.5 |
| 150 | 1.6 |
| 180 | 0.0 |
| 210 | 1.6 |
| 240 | 3.5 |
| 270 | 1.7 |
| 300 | 0.0 |
| 330 | 1.6 |